Computed positions (Å), displacements from the relaxed shape (Å), forces (eV/Å, ±0.009) and work on the way back, half of force times distance (eV), distorted molecules. Atoms in the order of the SMILES, hydrogens last

## C=C([SiH3])/C=C/c1ccco1

atom x y z dx dy dz Fx Fy Fz work
C1 -1.657 -2.859 0.708 0.032 -0.057 0.007 -2.533 2.707 1.718 0.112
C2 -0.766 -2.067 0.136 -0.088 0.027 -0.023 2.711 -1.032 -1.137 0.120
Si3 0.641 -3.032 -0.798 -0.005 -0.027 -0.006 -1.642 2.182 -0.186 0.025
C4 -0.698 -0.648 0.327 -0.055 -0.001 0.002 4.432 0.302 -2.837 0.125
C5 0.352 0.144 -0.206 0.040 -0.010 -0.023 -4.058 -0.219 2.233 0.106
C6 0.354 1.596 -0.013 0.000 0.012 0.009 0.965 -2.078 -0.986 0.017
C7 1.253 2.472 -0.474 0.017 -0.051 -0.005 -0.156 3.010 0.244 0.079
C8 0.726 3.815 0.010 -0.039 0.031 0.004 3.211 -2.084 -1.739 0.098
C9 -0.318 3.489 0.719 0.049 -0.030 0.016 -2.989 3.013 1.833 0.104
O10 -0.607 2.222 0.672 0.029 0.036 -0.027 -1.397 -2.664 0.937 0.081
H11 -2.472 -2.326 1.324 0.009 -0.013 0.067 1.054 -1.213 -0.811 0.015
H12 -1.703 -3.885 0.575 0.048 -0.007 -0.025 -0.085 -1.713 -0.101 -0.005
H13 1.926 -2.885 -0.234 -0.050 -0.089 -0.048 1.189 0.182 0.711 0.055
H14 0.261 -4.373 -0.814 -0.050 0.068 -0.043 -0.448 -1.722 -0.010 0.047
H15 0.722 -2.511 -2.163 0.012 0.022 0.028 0.068 0.013 -0.323 0.004
H16 -1.446 -0.235 0.865 0.003 -0.037 -0.032 -2.218 1.636 1.711 0.061
H17 1.098 -0.276 -0.818 -0.033 -0.017 -0.057 0.830 -0.346 -0.511 -0.004
H18 2.135 2.290 -1.062 0.022 -0.039 0.000 -0.077 -0.054 0.032 0.000
H19 1.207 4.745 -0.101 0.002 -0.007 0.048 0.206 0.777 -0.110 0.005
H20 -1.052 4.113 1.288 0.012 -0.023 0.049 0.939 -0.696 -0.670 0.003

Sum of the work: 1.046 eV. Energy above the relaxed shape: 1.054 eV

## N#CC/C=C/[C@H](C=O)[C@@H]1CO1

atom x y z dx dy dz Fx Fy Fz work
N1 3.954 -0.713 0.290 0.008 -0.043 0.017 -1.100 0.397 -1.606 0.027
C2 3.269 -0.473 -0.633 0.014 -0.033 -0.008 0.898 -0.325 1.685 -0.005
C3 2.348 -0.181 -1.728 -0.011 -0.024 0.015 0.594 1.419 -0.695 0.026
C4 0.946 0.169 -1.316 -0.006 0.011 -0.007 0.294 -0.340 0.550 0.005
C5 0.556 0.300 -0.048 0.005 0.012 -0.001 0.381 -0.171 -0.103 0.000
C6 -0.836 0.604 0.342 0.023 0.006 0.004 -0.281 -0.046 0.426 0.003
C7 -0.950 1.933 1.071 0.024 0.027 -0.031 -0.043 0.330 1.039 0.012
O8 -0.031 2.692 1.323 0.016 0.047 0.005 -0.730 -0.744 -0.468 0.024
C9 -1.469 -0.523 1.192 -0.012 -0.023 0.001 1.420 0.893 -0.360 0.019
C10 -2.265 -1.576 0.578 0.015 -0.026 -0.025 -0.118 1.292 0.286 0.021
O11 -2.843 -0.473 1.334 0.033 -0.006 0.006 -0.920 -0.180 -0.003 0.015
H12 2.379 -1.005 -2.418 0.018 0.017 -0.010 -0.179 -0.527 -0.251 0.005
H13 2.767 0.679 -2.326 -0.004 0.003 -0.012 -0.253 -0.711 0.632 0.004
H14 0.245 0.303 -2.124 -0.001 0.006 -0.005 -0.113 0.025 -0.142 0.000
H15 1.273 0.186 0.763 0.008 0.016 0.002 -0.024 -0.029 -0.161 0.000
H16 -1.462 0.715 -0.531 0.031 0.018 0.018 -0.317 -0.029 -0.450 0.009
H17 -1.987 2.140 1.448 0.002 0.002 -0.015 0.500 0.051 -0.291 -0.003
H18 -0.915 -0.727 2.100 0.010 -0.009 -0.012 0.033 -0.177 0.110 0.000
H19 -2.483 -1.510 -0.464 -0.024 0.026 0.001 -0.001 -0.147 -0.524 0.002
H20 -2.361 -2.501 1.071 -0.012 0.012 -0.018 -0.042 -0.981 0.326 0.009

Sum of the work: 0.172 eV. Energy above the relaxed shape: 0.174 eV

## O=C[C@H]1C[C@@H]1O

atom x y z dx dy dz Fx Fy Fz work
O1 -1.926 -0.281 1.468 -0.054 -0.053 0.040 2.645 5.919 -3.738 0.303
C2 -1.415 0.818 0.782 -0.010 0.086 -0.074 -0.847 -8.510 3.567 0.494
C3 -0.146 0.711 0.048 -0.011 0.020 -0.059 -1.499 1.550 0.759 -0.001
C4 0.846 -0.256 0.590 -0.067 0.062 0.033 2.976 -0.657 -1.166 0.139
C5 0.065 -0.559 -0.700 -0.083 -0.001 -0.014 3.837 2.888 0.499 0.164
O6 0.713 -0.325 -1.910 -0.044 0.015 0.011 0.705 -1.013 -0.569 0.026
H7 -1.931 1.692 0.849 0.004 -0.007 -0.016 -1.563 2.473 0.122 0.013
H8 0.182 1.682 -0.364 -0.036 0.071 -0.032 0.051 -0.931 0.004 0.034
H9 0.643 -0.887 1.487 -0.011 0.014 0.059 0.098 0.979 -0.854 0.019
H10 1.981 0.064 0.330 0.041 0.069 -0.124 -2.847 -0.938 0.944 0.149
H11 -0.656 -1.247 -0.662 -0.024 0.063 0.000 -2.756 -2.514 0.054 0.046
H12 1.340 -1.055 -2.112 -0.010 0.019 -0.020 -0.799 0.757 0.380 -0.007

Sum of the work: 1.379 eV. Energy above the relaxed shape: 1.522 eV